Calculated geometry and vibrations (isolated molecules, Å, at the energy minimum):

**C[C@]1(O)CC[C@@H](N)[C@]1(C=O)Oc1c(CN)oc([Si](C)(C)C)c1S, C15H26N2O4SSi**

49
C15H26N2O4SSi
C -3.7228 -0.0134 -0.9629
C -2.6169 -0.5802 -1.8391
O -2.1110 0.4069 -2.7148
C -3.1477 -1.7472 -2.7007
C -2.7374 -3.0644 -2.0125
C -2.0865 -2.6560 -0.6952
N -1.2032 -3.6576 -0.1501
C -1.4983 -1.2498 -0.9927
C -0.2837 -1.4189 -1.8760
O 0.8626 -1.4397 -1.4950
O -1.2572 -0.6512 0.2823
C -0.2132 0.1867 0.5394
C -0.2003 1.5471 0.4663
C -1.1769 2.5863 0.0550
N -1.2303 2.7425 -1.4064
O 0.9843 2.0169 0.9559
C 1.7383 0.9462 1.3784
Si 3.4281 1.2841 2.1220
C 4.7143 0.3195 1.1820
C 3.7167 3.1184 1.9576
C 3.4160 0.7737 3.9149
C 1.0292 -0.1976 1.1496
S 1.5220 -1.7977 1.6648
H -4.4906 0.4055 -1.6117
H -3.3469 0.7657 -0.3051
H -4.1764 -0.7841 -0.3404
H -1.8451 1.2056 -2.2131
H -2.7121 -1.6603 -3.6942
H -4.2269 -1.6606 -2.8157
H -2.0069 -3.6060 -2.6170
H -3.5707 -3.7423 -1.8448
H -2.8549 -2.4669 0.0573
H -0.4585 -3.8803 -0.7991
H -0.7671 -3.3132 0.6975
H -0.5238 -1.5877 -2.9365
H -2.1713 2.3040 0.3974
H -0.8997 3.5081 0.5716
H -1.8309 3.5210 -1.6494
H -0.3064 2.9641 -1.7574
H 4.7306 0.6053 0.1299
H 5.7071 0.4993 1.5985
H 4.5096 -0.7494 1.2392
H 3.7299 3.4218 0.9105
H 4.6744 3.3946 2.4013
H 2.9345 3.6871 2.4608
H 4.3902 0.9525 4.3736
H 3.1875 -0.2880 4.0117
H 2.6694 1.3339 4.4786
H 1.7287 -2.2844 0.4338

Vibrational wavenumbers, cm⁻¹: 26, 31, 45, 64, 67, 98, 102, 104, 109, 134, 143, 147, 156, 167, 169, 173, 177, 187, 200, 207, 213, 229, 236, 253, 262, 272, 282, 292, 304, 323, 326, 344, 346, 378, 393, 442, 454, 483, 492, 513, 547, 570, 594, 616, 638, 665, 671, 681, 708, 709, 751, 774, 776, 782, 802, 835, 852, 862, 868, 870, 872, 889, 890, 895, 938, 955, 984, 990, 1011, 1029, 1034, 1044, 1062, 1078, 1119, 1131, 1158, 1166, 1183, 1199, 1210, 1226, 1236, 1251, 1274, 1287, 1288, 1295, 1298, 1326, 1335, 1336, 1358, 1390, 1406, 1437, 1444, 1450, 1454, 1460, 1460, 1466, 1467, 1469, 1478, 1494, 1496, 1501, 1515, 1521, 1537, 1647, 1660, 1667, 1773, 2687, 2986, 3027, 3029, 3031, 3036, 3042, 3049, 3059, 3069, 3099, 3108, 3109, 3111, 3114, 3118, 3119, 3123, 3124, 3125, 3151, 3420, 3485, 3489, 3571, 3575
Zero-point energy: 252.1 kcal/mol
Entropy at 298.15 K (vibrations below 60 cm^-1 counted as 60): 732.9 J/(mol K)
Rotational constants (GHz): 0.410, 0.151, 0.125

**O=C(O)N1CC[C@H](F)C1, C5H8FNO2**

17
C5H8FNO2
O 1.7567 -0.7805 2.1577
C 0.8928 -1.1282 1.3818
O 0.3868 -2.3887 1.3520
N 0.3212 -0.3493 0.4486
C 0.6980 1.0510 0.2971
C 0.0800 1.4056 -1.0515
C -1.1708 0.5487 -1.0931
F -2.1441 1.1461 -0.2949
C -0.7503 -0.7597 -0.4503
H 0.8578 -2.8598 2.0471
H 1.7790 1.1560 0.3245
H 0.2727 1.6519 1.1019
H -0.1514 2.4614 -1.1595
H 0.7413 1.1018 -1.8634
H -1.6008 0.4227 -2.0838
H -0.3892 -1.4650 -1.2007
H -1.5798 -1.2140 0.0864

Vibrational wavenumbers, cm⁻¹: 36, 117, 149, 193, 209, 363, 398, 459, 536, 570, 659, 730, 782, 832, 875, 887, 936, 990, 1007, 1078, 1105, 1139, 1200, 1212, 1258, 1275, 1276, 1331, 1338, 1372, 1389, 1403, 1482, 1497, 1512, 1535, 1800, 3050, 3058, 3070, 3114, 3121, 3128, 3145, 3815
Zero-point energy: 86.4 kcal/mol
Entropy at 298.15 K (vibrations below 60 cm^-1 counted as 60): 377.0 J/(mol K)
Rotational constants (GHz): 3.327, 1.122, 0.959

**CC(C)(C/C=N/O)[C@H]1CC[C@H]2CCCC[C@H]2O1, C14H25NO2**

42
C14H25NO2
C -3.0033 1.9244 -0.3793
C -1.6723 1.3053 -0.8086
C -0.9018 2.3311 -1.6383
C -1.9932 0.0731 -1.6801
C -0.8108 -0.6746 -2.1988
N -0.5489 -0.6338 -3.4442
O 0.6004 -1.3995 -3.7265
C -0.8581 0.9675 0.4491
C -1.4503 -0.1006 1.3600
C -0.5246 -0.3459 2.5505
C 0.9089 -0.6238 2.1003
C 1.0691 -2.0028 1.4616
C 2.4854 -2.2236 0.9417
C 2.8686 -1.1381 -0.0575
C 2.7372 0.2431 0.5740
C 1.3517 0.4831 1.1436
O 0.4504 0.5829 0.0460
H -3.5529 2.2642 -1.2575
H -3.6344 1.2128 0.1523
H -2.8399 2.7879 0.2674
H -1.4983 2.6370 -2.4988
H 0.0396 1.9255 -1.9988
H -0.6865 3.2178 -1.0391
H -2.5778 0.4123 -2.5369
H -2.6236 -0.6145 -1.1111
H -0.1725 -1.2374 -1.5254
H 0.6942 -1.2835 -4.6739
H -0.7708 1.9011 1.0295
H -2.4329 0.2106 1.7158
H -1.5858 -1.0238 0.7944
H -0.5301 0.5430 3.1883
H -0.8967 -1.1749 3.1558
H 1.5680 -0.5776 2.9742
H 0.3685 -2.1068 0.6298
H 0.8046 -2.7682 2.1947
H 3.1855 -2.2047 1.7832
H 2.5676 -3.2096 0.4824
H 3.8912 -1.2871 -0.4065
H 2.2216 -1.2003 -0.9353
H 3.4576 0.3399 1.3912
H 2.9578 1.0265 -0.1518
H 1.3375 1.4417 1.6825

Vibrational wavenumbers, cm⁻¹: 26, 32, 71, 97, 134, 162, 177, 192, 210, 231, 253, 262, 269, 299, 331, 336, 354, 359, 372, 383, 389, 436, 458, 462, 489, 519, 549, 615, 622, 686, 777, 800, 835, 858, 865, 879, 887, 910, 930, 937, 952, 960, 964, 987, 988, 1007, 1018, 1036, 1050, 1063, 1088, 1102, 1105, 1109, 1130, 1157, 1171, 1185, 1210, 1213, 1230, 1251, 1272, 1277, 1286, 1298, 1315, 1327, 1340, 1341, 1350, 1361, 1376, 1378, 1380, 1391, 1396, 1402, 1405, 1415, 1418, 1426, 1440, 1478, 1481, 1486, 1489, 1493, 1494, 1495, 1497, 1506, 1509, 1520, 1703, 2930, 2958, 3009, 3014, 3023, 3029, 3030, 3031, 3032, 3036, 3040, 3050, 3069, 3072, 3079, 3084, 3087, 3091, 3099, 3099, 3106, 3114, 3143, 3151, 3850
Zero-point energy: 237.9 kcal/mol
Entropy at 298.15 K (vibrations below 60 cm^-1 counted as 60): 539.4 J/(mol K)
Rotational constants (GHz): 0.573, 0.411, 0.298

**CC(C)(C/C=N/O)[C@H]1CC[C@@H]2CCCC[C@@H]2O1, C14H25NO2**

42
C14H25NO2
C -1.1096 1.4550 2.7428
C -1.0289 0.0756 2.0927
C -2.3721 -0.6393 2.2266
C 0.0502 -0.7328 2.8485
C 0.3893 -2.0399 2.2162
N -0.0210 -3.1250 2.7420
O 0.3998 -4.2306 1.9772
C -0.6457 0.1732 0.6079
C -1.5670 1.0269 -0.2522
C -1.0403 1.0771 -1.6825
C 0.3953 1.5928 -1.6850
C 1.0197 1.6561 -3.0802
C 1.3590 0.2790 -3.6432
C 2.2626 -0.4840 -2.6816
C 1.5997 -0.6191 -1.3137
C 1.2622 0.7552 -0.7441
O 0.6873 0.6738 0.5592
H -0.1942 2.0183 2.5669
H -1.2474 1.3481 3.8198
H -1.9516 2.0299 2.3584
H -2.3482 -1.6261 1.7632
H -2.6153 -0.7750 3.2807
H -3.1759 -0.0618 1.7717
H -0.3049 -0.9177 3.8629
H 0.9577 -0.1315 2.9043
H 0.9826 -2.0695 1.3052
H 0.0463 -4.9703 2.4753
H -0.6656 -0.8481 0.2014
H -2.5773 0.6180 -0.2318
H -1.6052 2.0395 0.1547
H -1.0941 0.0797 -2.1262
H -1.6637 1.7290 -2.2980
H 0.3705 2.6060 -1.2709
H 0.3450 2.1905 -3.7528
H 1.9409 2.2439 -3.0269
H 0.4439 -0.2947 -3.8116
H 1.8433 0.3873 -4.6146
H 2.5036 -1.4704 -3.0791
H 3.2089 0.0549 -2.5740
H 2.2574 -1.1334 -0.6110
H 0.6979 -1.2265 -1.4150
H 2.2045 1.2857 -0.5830

Vibrational wavenumbers, cm⁻¹: 34, 40, 74, 92, 137, 152, 175, 184, 218, 232, 255, 273, 278, 287, 322, 325, 345, 363, 374, 396, 403, 411, 453, 475, 494, 539, 558, 609, 615, 647, 766, 804, 813, 854, 867, 876, 897, 910, 935, 941, 954, 957, 976, 982, 1000, 1001, 1038, 1039, 1059, 1065, 1079, 1094, 1101, 1114, 1134, 1151, 1166, 1197, 1209, 1226, 1238, 1257, 1262, 1279, 1284, 1288, 1307, 1331, 1340, 1346, 1360, 1360, 1368, 1378, 1386, 1387, 1392, 1404, 1408, 1415, 1420, 1424, 1436, 1478, 1484, 1488, 1492, 1492, 1497, 1502, 1504, 1511, 1514, 1520, 1701, 2969, 3011, 3019, 3022, 3028, 3033, 3033, 3035, 3036, 3041, 3044, 3054, 3065, 3073, 3079, 3081, 3090, 3097, 3106, 3107, 3110, 3118, 3123, 3126, 3846
Zero-point energy: 238.1 kcal/mol
Entropy at 298.15 K (vibrations below 60 cm^-1 counted as 60): 541.3 J/(mol K)
Rotational constants (GHz): 0.681, 0.312, 0.245